Calculated electron affinities of radicals (isolated molecules, 298.15 K, from a machine-learned potential, ±0.02 eV)

radical	anion	electron affinity (eV)
O=C([CH]CO)CCF	O=C([CH-]CO)CCF	2.416
[O]CCC(=O)CCF	O=C(CC[O-])CCF	2.554
O=C([CH]CF)CCO	O=C([CH-]CF)CCO	2.622
[C]#CCc1ccc(F)s1	[C-]#CCc1ccc(F)s1	3.255